## Proton affinities of CCc1coc(-c2ccccc2)n1, computed (gas phase, 298.15 K, from a machine-learned potential, ±0.02 eV)

ion formed                atom  proton affinity (eV)
CCc1coc(-c2ccccc2)[nH+]1  N     9.714